Isomers, computed (isolated molecules, 298.15 K)

C9H13N3O (±0.6 kcal/mol):

isomer	relative enthalpy (kcal/mol)
CC(=O)Nc1ccnc(C(C)C)n1	0.0
CC(=O)Nc1ccncc1N(C)C	21.2
OC[C@@H]1CCCCc2ncnnc21	43.4
CC(C)(C)O/N=C/c1cnccn1	63.2
c1onnc1CN[C@H]1C[C@@H]2C[C@@H]2C1	88.8

C7H10OS (±0.19 kcal/mol):

isomer	relative enthalpy (kcal/mol)
C[S@@](=O)C1=C[C@H]1C1CC1	0.0
C[S@@](=O)C1=C[C@@H]1C1CC1	0.1

C5H6ClN3O3S (±0.6 kcal/mol):

isomer	relative enthalpy (kcal/mol)
NS(=O)(=O)CC(=O)c1n[nH]cc1Cl	0.0
COc1c(Cl)cnnc1S(N)(=O)=O	29.6
CO[C@@H](N)c1snc([N+](=O)[O-])c1Cl	67.4

C8H10N2O2 (±0.2 kcal/mol):

isomer	relative enthalpy (kcal/mol)
C=C[C@@H](O/C=C\CC#N)C(N)=O	0.0
C=C[C@@H](O/C=C/CC#N)C(N)=O	1.6